# Conformers (computed, isolated molecules, atoms numbered as in the SMILES, hydrogens last, from a machine-learned potential, ±0.1 kcal/mol)

## CC(C)C[C@@H](C=O)N(C)C

conformer  shape                                                                   energy above the lowest (kcal/mol)
1          C1-C2-C4-C5 -165°; C2-C4-C5-C6 80°; C4-C5-C6-O7 -4°; C4-C5-N8-C9 -52°   0.00
2          C1-C2-C4-C5 -179°; C2-C4-C5-C6 54°; C4-C5-C6-O7 -106°; C4-C5-N8-C9 55°  0.07
3          C1-C2-C4-C5 -57°; C2-C4-C5-C6 178°; C4-C5-C6-O7 123°; C4-C5-N8-C9 169°  0.29
4          C1-C2-C4-C5 -60°; C2-C4-C5-C6 93°; C4-C5-C6-O7 6°; C4-C5-N8-C9 -53°     0.74
5          C1-C2-C4-C5 -177°; C2-C4-C5-C6 -74°; C4-C5-C6-O7 -69°; C4-C5-N8-C9 54°  1.21

## NC(=O)c1ccc(Cc2ccccc2)cc1

conformer  shape                                                                      energy above the lowest (kcal/mol)
1          H17-N1-C2-O3 -10°; N1-C2-C4-C5 18°; C6-C7-C8-C9 56°; C7-C8-C9-C10 56°      0.00
2          H17-N1-C2-O3 -10°; N1-C2-C4-C5 -163°; C6-C7-C8-C9 116°; C7-C8-C9-C10 114°  0.01
3          H17-N1-C2-O3 -159°; N1-C2-C4-C5 18°; C6-C7-C8-C9 112°; C7-C8-C9-C10 138°   0.14
4          H17-N1-C2-O3 -159°; N1-C2-C4-C5 19°; C6-C7-C8-C9 86°; C7-C8-C9-C10 85°     0.44